# Calculated conformers of COC(=O)N1CC[C@@]2(/C=N/O)CCC[C@H]3CCCC[C@@]312 (isolated molecules, atoms numbered as in the SMILES, hydrogens last, from a machine-learned potential, ±0.004 eV)

| conformer | shape | ΔE (eV) |
| --- | --- | --- |
| 1 | C1-O2-C3-O4 -2°; O2-C3-N5-C6 -20°; C7-C8-C9-N10 41°; C9-N10-O11-H29 179°; C7 on C8 equatorial; C9 on C8 axial; C16 on C15 equatorial; C19 on C20 axial; N5 on C20 equatorial; C14 on C15 axial; N5 on C20 axial; C8 on C20 equatorial | 0.000 |
| 2 | C1-O2-C3-O4 -4°; O2-C3-N5-C6 161°; C7-C8-C9-N10 86°; C9-N10-O11-H29 180°; C7 on C8 equatorial; C9 on C8 axial; C16 on C15 equatorial; C19 on C20 axial; N5 on C20 equatorial; C14 on C15 axial; N5 on C20 axial; C8 on C20 equatorial | 0.076 |
| 3 | C1-O2-C3-O4 -2°; O2-C3-N5-C6 163°; C7-C8-C9-N10 51°; C9-N10-O11-H29 178°; C7 on C8 equatorial; C9 on C8 axial; C16 on C15 equatorial; C19 on C20 axial; N5 on C20 equatorial; C14 on C15 axial; N5 on C20 axial; C8 on C20 equatorial | 0.078 |
| 4 | C1-O2-C3-O4 -1°; O2-C3-N5-C6 0°; C7-C8-C9-N10 110°; C9-N10-O11-H29 -179° | 0.174 |
| 5 | C1-O2-C3-O4 -2°; O2-C3-N5-C6 -20°; C7-C8-C9-N10 6°; C9-N10-O11-H29 179° | 0.196 |